# Calculated electron affinities of radicals (isolated molecules, 298.15 K, ±2 kJ/mol)

radical	anion	electron affinity (kJ/mol)
C=C[C]1C=CC=CC1=O	C=C[c-]1ccccc1=O	229
CC#C[C]1C=CC=CC1=O	CC#C[c-]1ccccc1=O	230
C#C[C]1C=CC=CC1=O	C#C[c-]1ccccc1=O	245
[C]#CC1C=CC=CC1=O	[C-]#CC1C=CC=CC1=O	318